Conformers (computed, isolated molecules, atoms numbered as in the SMILES, hydrogens last, ±0.1 kcal/mol):

Cl[C@@H]1CCC[C@@H](Br)C1:

conformer: shape | ΔE (kcal/mol)
1: Cl1 on C2 axial; Br7 on C6 equatorial | 0.00
2: differs in other angles | 6.71
3: differs in other angles | 7.05

18
Cl[C@@H]1CCC[C@@H](Br)C1 conformer 1, 0.00 kcal/mol
Cl 0.51 0.47 -2.51
C -0.49 0.90 -1.07
C 0.40 1.46 0.03
C 1.30 0.39 0.63
C 0.48 -0.80 1.13
C -0.35 -1.36 -0.00
Br -1.42 -2.87 0.64
C -1.27 -0.32 -0.61
H -1.18 1.66 -1.44
H 0.98 2.30 -0.36
H -0.27 1.86 0.80
H 1.87 0.82 1.45
H 2.02 0.06 -0.12
H -0.18 -0.48 1.94
H 1.14 -1.57 1.53
H 0.29 -1.79 -0.77
H -1.84 -0.74 -1.43
H -1.98 0.01 0.16

18
Cl[C@@H]1CCC[C@@H](Br)C1 conformer 2, 6.71 kcal/mol
Cl -0.76 -2.84 -0.08
C -0.60 -1.17 -0.72
C 0.88 -0.82 -0.84
C 1.06 0.70 -0.77
C 0.65 1.22 0.62
C -0.44 0.35 1.24
Br -1.44 1.36 2.58
C -1.37 -0.19 0.17
H -1.07 -1.21 -1.70
H 1.43 -1.29 -0.02
H 1.28 -1.22 -1.77
H 0.45 1.17 -1.54
H 2.09 0.97 -0.98
H 1.51 1.24 1.29
H 0.29 2.25 0.54
H -0.01 -0.48 1.80
H -2.24 -0.68 0.61
H -1.73 0.64 -0.44

18
Cl[C@@H]1CCC[C@@H](Br)C1 conformer 3, 7.05 kcal/mol
Cl 3.08 0.16 0.46
C 1.29 0.07 0.53
C 0.80 -1.23 -0.08
C -0.71 -1.37 0.19
C -1.43 -0.01 0.25
C -0.72 0.97 -0.67
Br -1.75 2.62 -0.86
C 0.69 1.29 -0.18
H 1.06 0.09 1.59
H 1.34 -2.07 0.34
H 1.01 -1.21 -1.15
H -0.88 -1.90 1.12
H -1.16 -1.98 -0.60
H -2.48 -0.11 -0.03
H -1.41 0.40 1.26
H -0.70 0.57 -1.68
H 0.66 2.13 0.51
H 1.32 1.57 -1.02

CO[C@@H]1C[C@@H](SC)CC[C@@H]1c1ccccc1:

1: C1-O2-C3-C4 -84°; C4-C5-S6-C7 -172°; C9-C10-C11-C12 130°; O2 on C3 axial; S6 on C5 equatorial; C11 on C10 equatorial | 0.00
2: C1-O2-C3-C4 -126°; C4-C5-S6-C7 -169°; C9-C10-C11-C12 -35°; O2 on C3 axial; S6 on C5 equatorial; C11 on C10 equatorial | 0.31
3: C1-O2-C3-C4 -82°; C4-C5-S6-C7 61°; C9-C10-C11-C12 128°; O2 on C3 axial; S6 on C5 equatorial; C11 on C10 equatorial | 0.52
4: C1-O2-C3-C4 -123°; C4-C5-S6-C7 67°; C9-C10-C11-C12 -40°; O2 on C3 axial; S6 on C5 equatorial; C11 on C10 equatorial | 0.85
5: C1-O2-C3-C4 -175°; C4-C5-S6-C7 -71°; C9-C10-C11-C12 54°; O2 on C3 equatorial; S6 on C5 axial; C11 on C10 axial | 3.54

CO[C@@H]1C[C@@H](SC)CC[C@H]1c1ccccc1:

1: C1-O2-C3-C4 -87°; C4-C5-S6-C7 -167°; C9-C10-C11-C12 60°; O2 on C3 equatorial; S6 on C5 axial; C11 on C10 equatorial | 0.00
2: C1-O2-C3-C4 -91°; C4-C5-S6-C7 -69°; C9-C10-C11-C12 58°; O2 on C3 equatorial; S6 on C5 axial; C11 on C10 equatorial | 0.21
3: C1-O2-C3-C4 -157°; C4-C5-S6-C7 -70°; C9-C10-C11-C12 5°; O2 on C3 axial; S6 on C5 equatorial; C11 on C10 axial | 1.71
4: C1-O2-C3-C4 -155°; C4-C5-S6-C7 -170°; C9-C10-C11-C12 58°; O2 on C3 axial; S6 on C5 equatorial; C11 on C10 axial | 2.92
5: C1-O2-C3-C4 -159°; C4-C5-S6-C7 -166°; C9-C10-C11-C12 -120° | 4.52

CO[C@@H]1C[C@H](SC)CC[C@H]1c1ccccc1:

1: C1-O2-C3-C4 -83°; C4-C5-S6-C7 170°; C9-C10-C11-C12 -120°; O2 on C3 equatorial; S6 on C5 equatorial; C11 on C10 equatorial | 0.00
2: C1-O2-C3-C4 -135°; C4-C5-S6-C7 171°; C9-C10-C11-C12 48°; O2 on C3 equatorial; S6 on C5 equatorial; C11 on C10 equatorial | 0.13
3: C1-O2-C3-C4 -86°; C4-C5-S6-C7 68°; C9-C10-C11-C12 60°; O2 on C3 equatorial; S6 on C5 equatorial; C11 on C10 equatorial | 0.14
4: C1-O2-C3-C4 -83°; C4-C5-S6-C7 -62°; C9-C10-C11-C12 -120°; O2 on C3 equatorial; S6 on C5 equatorial; C11 on C10 equatorial | 0.42
5: C1-O2-C3-C4 74°; C4-C5-S6-C7 69°; C9-C10-C11-C12 88°; O2 on C3 equatorial; S6 on C5 equatorial; C11 on C10 equatorial | 1.64

C#CC1(C(=O)Oc2snc(N(C)C)c2F)CC1:

1: C2-C3-C4-O5 179°; C3-C4-O6-C7 -179°; C4-O6-C7-S8 -2°; N9-C10-N11-C12 1° | 0.00
2: C2-C3-C4-O5 0°; C3-C4-O6-C7 179°; C4-O6-C7-S8 2°; N9-C10-N11-C12 -135° | 1.00

CC(C)(C)/C=C/C=C/C=C\OC(F)(F)F:

1: C1-C2-C5-C6 -121°; C5-C6-C7-C8 180°; C7-C8-C9-C10 180°; C9-C10-O11-C12 -180°; C10-O11-C12-F13 -180° | 0.00
2: C1-C2-C5-C6 0°; C5-C6-C7-C8 -180°; C7-C8-C9-C10 6°; C9-C10-O11-C12 172°; C10-O11-C12-F13 -60° | 2.53
3: C1-C2-C5-C6 0°; C5-C6-C7-C8 29°; C7-C8-C9-C10 -179°; C9-C10-O11-C12 178°; C10-O11-C12-F13 60° | 3.14
4: C1-C2-C5-C6 0°; C5-C6-C7-C8 180°; C7-C8-C9-C10 180°; C9-C10-O11-C12 0°; C10-O11-C12-F13 -61° | 5.19